## Geometry and vibrations, computed (gas phase, Å, at the energy minimum)

### CCOc1c(C)cnnc1C(=O)O, C8H10N2O3

23
C8H10N2O3
C 1.035 -2.173 -2.035
C 0.885 -0.787 -1.473
O 0.448 -0.917 -0.102
C -0.155 0.155 0.444
C 0.458 0.779 1.525
C 1.772 0.300 2.053
C -0.214 1.865 2.079
N -1.386 2.335 1.654
N -1.972 1.706 0.654
C -1.411 0.652 0.058
C -2.299 0.033 -0.993
O -2.013 -0.951 -1.622
O -3.455 0.675 -1.149
H 1.423 -2.118 -3.051
H 1.726 -2.758 -1.431
H 0.067 -2.667 -2.053
H 0.154 -0.215 -2.038
H 1.835 -0.247 -1.463
H 1.694 -0.734 2.386
H 2.533 0.327 1.274
H 2.100 0.917 2.886
H 0.216 2.405 2.913
H -3.442 1.418 -0.517

Vibrational wavenumbers, cm⁻¹: 48, 64, 79, 100, 111, 186, 211, 223, 255, 268, 317, 340, 375, 437, 476, 515, 585, 623, 655, 726, 745, 782, 812, 827, 859, 934, 945, 947, 1030, 1064, 1068, 1136, 1144, 1173, 1188, 1232, 1297, 1315, 1324, 1349, 1400, 1420, 1427, 1435, 1485, 1486, 1492, 1498, 1508, 1521, 1592, 1613, 1829, 3035, 3052, 3054, 3122, 3123, 3136, 3143, 3154, 3187, 3554
Zero-point energy: 473 kJ/mol
Entropy at 298.15 K (vibrations below 60 cm^-1 counted as 60): 464.5 J/(mol K)
Rotational constants (GHz): 0.946, 0.843, 0.462

### CN(c1nn[nH]n1)[C@H](N)O, C3H8N6O

18
C3H8N6O
C 1.236 -0.763 -1.064
N 0.463 -0.162 0.020
C -0.777 -0.712 0.196
N -1.791 -0.094 0.865
N -2.803 -0.929 0.859
N -2.385 -1.981 0.208
N -1.136 -1.918 -0.246
C 0.518 1.303 0.170
N 1.848 1.740 -0.102
O 0.149 1.675 1.468
H 0.854 -0.469 -2.047
H 2.268 -0.450 -0.982
H 1.168 -1.842 -0.974
H -2.975 -2.780 0.054
H -0.157 1.767 -0.561
H 2.432 1.488 0.687
H 1.847 2.749 -0.161
H -0.761 1.380 1.611

Vibrational wavenumbers, cm⁻¹: 66, 75, 118, 158, 211, 269, 348, 373, 408, 419, 535, 564, 574, 616, 715, 727, 783, 902, 933, 1020, 1067, 1084, 1137, 1160, 1162, 1175, 1190, 1233, 1252, 1293, 1362, 1376, 1400, 1453, 1487, 1502, 1513, 1517, 1606, 1664, 2984, 3017, 3137, 3199, 3503, 3602, 3671, 3695
Zero-point energy: 378 kJ/mol
Entropy at 298.15 K (vibrations below 60 cm^-1 counted as 60): 400.3 J/(mol K)
Rotational constants (GHz): 2.878, 1.007, 0.769